**Computed enthalpies of homolysis (isolated molecules, 298.15 K, some bonds left out, ±0.5 kcal/mol)**

**NNc1n[nH]c(F)n1**

bond: radicals formed; enthalpy of homolysis (kcal/mol)
- N-N: amino radical ([NH2]) + [NH]c1n[nH]c(F)n1; 58.5
- C-N: [NH]N + Fc1n[c]n[nH]1; 94.7
- C-F: NNc1n[c][nH]n1 + fluorine atom ([F]); 129.8
- N-H: [NH]Nc1n[nH]c(F)n1 + hydrogen atom ([H]); 82.6
- N-H: N[N]c1n[nH]c(F)n1 + hydrogen atom ([H]); 76.9
- N-H: NNC1=N[N]C(F)=N1 + hydrogen atom ([H]); 87.9

**CC1OCCC1CCO**

- C-C: methyl radical ([CH3]) + OCCC1[CH]OCC1; 87.0
- C-C: CC1[CH]CCO1 + [CH2]CO; 88.7
- C-C: [CH2]C1CCOC1C + [CH2]O; 86.8
- C-O: [CH2]CC1CCOC1C + hydroxyl radical ([OH]); 95.0
- C-H: [CH2]C1OCCC1CCO + hydrogen atom ([H]); 102.2
- C-H: C[C]1OCCC1CCO + hydrogen atom ([H]); 93.6
- C-H: CC1O[CH]CC1CCO + hydrogen atom ([H]); 94.0
- C-H: CC1OC[CH]C1CCO + hydrogen atom ([H]); 97.6
- C-H: CC1OCC[C]1CCO + hydrogen atom ([H]); 99.2
- C-H: CC1OCCC1[CH]CO + hydrogen atom ([H]); 98.7
- C-H: CC1OCCC1C[CH]O + hydrogen atom ([H]); 93.5
- O-H: CC1OCCC1CC[O] + hydrogen atom ([H]); 105.8

**C#CCC(=O)NO**

- C-C: [C]#C + [CH2]C(=O)NO; 120.7
- C-N: C#CC[C]=O + [NH]O; 80.4
- N-O: C#CCC([NH])=O + hydroxyl radical ([OH]); 72.3
- C-H: [C]#CCC(=O)NO + hydrogen atom ([H]); 133.9
- C-H: C#C[CH]C(=O)NO + hydrogen atom ([H]); 86.7
- N-H: C#CCC(=O)[N]O + hydrogen atom ([H]); 88.2
- O-H: C#CCC(=O)N[O] + hydrogen atom ([H]); 80.6

**OCC1CCCC(O)N1**

- C-O: hydroxyl radical ([OH]) + [CH2]C1CCCC(O)N1; 96.5
- C-C: [CH2]O + OC1CCC[CH]N1; 81.7
- C-O: OCC1CCC[CH]N1 + hydroxyl radical ([OH]); 93.9
- O-H: [O]CC1CCCC(O)N1 + hydrogen atom ([H]); 105.6
- C-H: O[CH]C1CCCC(O)N1 + hydrogen atom ([H]); 94.1
- C-H: OC[C]1CCCC(O)N1 + hydrogen atom ([H]); 91.2
- C-H: OCC1[CH]CCC(O)N1 + hydrogen atom ([H]); 100.6
- C-H: OCC1C[CH]CC(O)N1 + hydrogen atom ([H]); 98.8
- C-H: OCC1CC[CH]C(O)N1 + hydrogen atom ([H]); 100.9
- C-H: OCC1CCC[C](O)N1 + hydrogen atom ([H]); 94.1
- O-H: [O]C1CCCC(CO)N1 + hydrogen atom ([H]); 107.2
- N-H: OCC1CCCC(O)[N]1 + hydrogen atom ([H]); 95.1